Electron affinities of radicals, calculated (gas phase, 298.15 K, ±0.5 kcal/mol)

{"radical": "C[N]C(=O)NOc1ccccc1", "anion": "C[N-]C(=O)NOc1ccccc1", "electron_affinity_kcal_per_mol": 67.1}
{"radical": "CNC(=O)[N]Oc1ccccc1", "anion": "CNC(=O)[N-]Oc1ccccc1", "electron_affinity_kcal_per_mol": 55.0}
{"radical": "[NH]c1ncc(Cc2ccccc2)cn1", "anion": "[NH-]c1ncc(Cc2ccccc2)cn1", "electron_affinity_kcal_per_mol": 56.3}